Acidities of CN(C)C1CN=NN1, computed (isolated molecules, 298.15 K, from a machine-learned potential, ±1.9 kJ/mol):

ion formed	atom	deprotonation enthalpy (kJ/mol)
CN(C)C1CN=N[N-]1	N	1492.8